## Acidities of CC(=O)NC(O)C=CC(=O)CF (calculated, gas phase, 298.15 K, ±0.02 eV)

ion formed,atom,deprotonation enthalpy (eV)
CC(=O)NC(O)C=CC(=O)[CH-]F,C,14.692
CC(=O)[N-]C(O)C=CC(=O)CF,N,14.895
CC(=O)NC([O-])C=CC(=O)CF,O,15.277
[CH2-]C(=O)NC(O)C=CC(=O)CF,C,15.618